## Tautomeric equilibria, computed (gas phase, 298.15 K, machine-learned potential, ±3 kJ/mol)

tautomer A: tautomer B | ΔH (A to B) (kJ/mol) | ΔG (A to B) (kJ/mol) | B at equilibrium (%)
COC(=O)c1cc2cccc(C(N)=O)c2[nH]1: COC(=O)C1C=c2cccc(C(N)=O)c2=N1 | 142.5 | 142.0 | <1
COC(=O)c1cc2cccc(C(N)=O)c2[nH]1: COC(=O)c1cc2cccc(C(=N)O)c2[nH]1 | 53.2 | 54.8 | <1
COC(=O)c1cc2cccc(C(N)=O)c2[nH]1: COC(=O)C1=CC2=CC=CC(C(=N)O)C2=N1 | 218.4 | 218.9 | <1
COC(=O)c1cc2cccc(C=O)c2[nH]1: COC(O)=C1C=c2cccc(C=O)c2=N1 | 149.5 | 148.9 | <1
COC(=O)c1cc2cccc(C=O)c2[nH]1: COC(=O)C1=CC2=CC=CC(C=O)C2=N1 | 193.3 | 189.0 | <1
COC(=O)c1cc2cccc(C=O)c2[nH]1: COC(=O)C1C=c2cccc(C=O)c2=N1 | 167.4 | 164.3 | <1
COC(=O)c1cc2cccc(CN)c2[nH]1: COC(O)=C1C=c2cccc(CN)c2=N1 | 143.8 | 143.7 | <1
COC(=O)c1cc2cccc(CN)c2[nH]1: COC(=O)C1C=c2cccc(CN)c2=N1 | 147.8 | 146.0 | <1